Calculated bond dissociation enthalpy by substituent (isolated molecules, 298.15 K, ±0.02 eV):

substituent: molecule | product | bond dissociation enthalpy (eV)
- acetamido: CC(=O)NCOCC(=O)O | [CH2]NC(C)=O + [O]CC(=O)O | 3.712
- acetyl: CC(=O)COCC(=O)O | [CH2]C(C)=O + [O]CC(=O)O | 3.454
- propargyl: C#CCCOCC(=O)O | C#CC[CH2] + [O]CC(=O)O | 3.810
- methylthio: CSCOCC(=O)O | [CH2]SC + [O]CC(=O)O | 3.507
- methoxycarbonyl: COC(=O)COCC(=O)O | [CH2]C(=O)OC + [O]CC(=O)O | 3.509